# Proton affinities, calculated (isolated molecules, 298.15 K, from a machine-learned potential, ±1.8 kJ/mol)

## NC(=O)C=NO

ion formed	atom	proton affinity (kJ/mol)
NC(=[OH+])C=NO	O	849
NC(=O)C=[NH+]O	N	839

## C=CC(O)C(C)(C)C

ion formed	atom	proton affinity (kJ/mol)
C=CC([OH2+])C(C)(C)C	O	814